## Electron affinities of radicals, computed (isolated molecules, 298.15 K, from a machine-learned potential, ±2 kJ/mol)

{"radical": "CC(=O)c1csc(C[NH])n1", "anion": "CC(=O)c1csc(C[NH-])n1", "electron_affinity_kj_per_mol": 159.9}
{"radical": "[CH2]C(=O)c1csc(CN)n1", "anion": "[CH2-]C(=O)c1csc(CN)n1", "electron_affinity_kj_per_mol": 206.0}